## Enthalpies of isomers (computed, gas phase, 298.15 K, ±1 kJ/mol)

### C6H11NO

| isomer | ΔH relative to the lowest isomer listed (kJ/mol) |
| --- | --- |
| CC[C@@H]1CNC(=O)C1 | 0.0 |
| C[C@@H]1CC(=O)N(C)C1 | 9.2 |
| CCN1CCCC1=O | 11.2 |
| CC(=O)[C@@H]1CCCN1 | 78.7 |
| C1C[C@@H]2COC[C@@H]2N1 | 118.4 |
| C1N[C@@H]2CC[C@@H]2CO1 | 180.6 |

### C9H8ClFO

| isomer | ΔH relative to the lowest isomer listed (kJ/mol) |
| --- | --- |
| FC[C@@H]1O[C@H]1c1ccc(Cl)cc1 | 0.0 |
| FC[C@@H]1O[C@@H]1c1ccc(Cl)cc1 | 3.1 |

### C10H16F3NO

| isomer | ΔH relative to the lowest isomer listed (kJ/mol) |
| --- | --- |
| CC(C)C(F)(F)[C@@H](N)[C@]12CCC[C@@]1(F)O2 | 0.0 |
| CC(C)C(F)(F)[C@@H](N)[C@@]12CCC[C@]1(F)O2 | 9.3 |